**Calculated effects of one substituent (gas phase, 298.15 K, ±2 kJ/mol)**

Bond dissociation enthalpy:

substituent: molecule | product | bond dissociation enthalpy (kJ/mol)
carboxy: CC(=O)C(N)C(=O)NCC(=O)O | CC(=O)C(N)[C]=O + [NH]CC(=O)O | 427.2
ethyl: CCCNC(=O)C(N)C(C)=O | CCC[NH] + CC(=O)C(N)[C]=O | 428.4
mercapto: CC(=O)C(N)C(=O)NCS | CC(=O)C(N)[C]=O + [NH]CS | 426.9
nitro: CC(=O)C(N)C(=O)NC[N+](=O)[O-] | CC(=O)C(N)[C]=O + [NH]C[N+](=O)[O-] | 426.1
hydroxymethyl: CC(=O)C(N)C(=O)NCCO | CC(=O)C(N)[C]=O + [NH]CCO | 429.1
4-nitrophenyl: CC(=O)C(N)C(=O)NCc1ccc([N+](=O)[O-])cc1 | CC(=O)C(N)[C]=O + [NH]Cc1ccc([N+](=O)[O-])cc1 | 428.5
acetamido: CC(=O)NCNC(=O)C(N)C(C)=O | CC(=O)NC[NH] + CC(=O)C(N)[C]=O | 434.4
hydroxy: CC(=O)C(N)C(=O)NCO | CC(=O)C(N)[C]=O + [NH]CO | 430.4

substituent: molecule | product | bond dissociation enthalpy (kJ/mol)
hydroxy: Nc1c[nH]c(O)n1 | NC1=C[N]C(O)=N1 + [H] | 316.6
methoxy: COc1nc(N)c[nH]1 | COC1=NC(N)=C[N]1 + [H] | 318.2
dimethylamino: CN(C)c1nc(N)c[nH]1 | CN(C)C1=NC(N)=C[N]1 + [H] | 288.0
chloro: Nc1c[nH]c(Cl)n1 | NC1=C[N]C(Cl)=N1 + [H] | 330.6
phenyl: Nc1c[nH]c(-c2ccccc2)n1 | NC1=C[N]C(c2ccccc2)=N1 + [H] | 324.2
benzyl: Nc1c[nH]c(Cc2ccccc2)n1 | NC1=C[N]C(Cc2ccccc2)=N1 + [H] | 340.6
fluoro: Nc1c[nH]c(F)n1 | NC1=C[N]C(F)=N1 + [H] | 319.6
ethyl: CCc1nc(N)c[nH]1 | CCC1=NC(N)=C[N]1 + [H] | 336.4

Deprotonation enthalpy:

substituent: molecule | product | deprotonation enthalpy (kJ/mol)
tert-butyl: CC(C)(C)CNS(=O)(=O)CCl | CC(C)(C)CNS(=O)(=O)[CH-]Cl | 1496.6
dimethylamino: CN(C)CNS(=O)(=O)CCl | CN(C)CNS(=O)(=O)[CH-]Cl | 1499.2
mercapto: O=S(=O)(CCl)NCS | O=S(=O)([CH-]Cl)NCS | 1476.2
aminomethyl: NCCNS(=O)(=O)CCl | NCCNS(=O)(=O)[CH-]Cl | 1493.3
hydroxy: O=S(=O)(CCl)NCO | O=S(=O)([CH-]Cl)NCO | 1493.0
acetyl: CC(=O)CNS(=O)(=O)CCl | CC(=O)CNS(=O)(=O)[CH-]Cl | 1491.0
ethyl: CCCNS(=O)(=O)CCl | CCCNS(=O)(=O)[CH-]Cl | 1498.7
fluoro: O=S(=O)(CCl)NCF | O=S(=O)([CH-]Cl)NCF | 1488.1